Electron affinities of radicals (calculated, gas phase, 298.15 K, machine-learned potential, ±0.019 eV)

| radical | anion | electron affinity (eV) |
| --- | --- | --- |
| [NH]CC1CCN=N1 | [NH-]CC1CCN=N1 | 1.179 |
| [NH]C1CCN=N1 | [NH-]C1CCN=N1 | 1.443 |
| [CH2]S(=O)C1CCN=N1 | [CH2-]S(=O)C1CCN=N1 | 2.076 |
| CS(=O)[C]1CCN=N1 | CS(=O)[C-]1CCN=N1 | 2.099 |
| N#C[C]1CCN=N1 | N#C[C-]1CCN=N1 | 2.265 |